**Calculated heats of reaction (gas phase, 298.15 K, from a machine-learned potential, ±4 kJ/mol)**

reaction: heat of reaction (kJ/mol); ΔG (kJ/mol)
NC(=O)c1ncsc1C(=O)Nc1ccccc1 + O -> N + O=C(O)c1ncsc1C(=O)Nc1ccccc1: 38; 38
NC(=O)c1ncsc1C(=O)Nc1ccccc1 + C -> Cc1ncsc1C(=O)Nc1ccccc1 + NC=O: 67; 52
NC(=O)c1ncsc1C(=O)Nc1ccccc1 + O[N+](=O)[O-] -> NC(=O)c1ncsc1C(=O)Nc1ccc([N+](=O)[O-])cc1 + O: -132; -125
NC(=O)c1ncsc1C(=O)Nc1ccccc1 + ClCl -> NC(=O)c1ncsc1C(=O)Nc1cccc(Cl)c1 + Cl: -123; -120
NC(=O)c1ncsc1C(=O)Nc1ccccc1 + O[N+](=O)[O-] -> NC(=O)c1ncsc1C(=O)Nc1ccccc1[N+](=O)[O-] + O: -104; -97
NC(=O)c1ncsc1C(=O)Nc1ccccc1 + ClCl -> NC(=O)c1ncsc1C(=O)Nc1ccc(Cl)cc1 + Cl: -123; -121
NC(=O)c1ncsc1C(=O)Nc1ccccc1 + C -> Cc1scnc1C(N)=O + O=CNc1ccccc1: 50; 33
NC(=O)c1ncsc1C(=O)Nc1ccccc1 + O -> NC(=O)c1ncsc1C(=O)O + Nc1ccccc1: 20; 13